Calculated molecules in contact (gas phase, best geometry found, against the relaxed molecules far apart, from a machine-learned potential, ±0.4 kJ/mol)

pair	energy gained on contact (kJ/mol)	closest contact
NCCCC=O with c1ccsc1 (thiophene)	16	O···H 2.43 Å
c1ccccc1 (benzene) with O=CC=O (glyoxal)	18	C···H 3.07 Å